# Bonds broken and formed (calculated, gas phase, 298.15 K, bond dissociation enthalpies in kJ/mol, machine-learned potential, ±2 kJ/mol)

CCC1CCC(c2ccccc2)CC1 + water, O → OCCC1CCC(c2ccccc2)CC1 + hydrogen, [H][H]: ΔH 91.1 kJ/mol
  broken: C-H in CCC1CCC(c2ccccc2)CC1 421.9, O-H in water, O 496.4
  formed: C-O in OCCC1CCC(c2ccccc2)CC1 391.8, H-H in hydrogen, [H][H] 435.4

NCc1ccc(C(=O)O)cc1 + methane, C → ethylamine, CCN + benzoic acid, O=C(O)c1ccccc1: ΔH 21.1 kJ/mol
  broken: C-C in NCc1ccc(C(=O)O)cc1 400.2, C-H in methane, C 438.0
  formed: C-C in ethylamine, CCN 345.1, C-H in benzoic acid, O=C(O)c1ccccc1 472.0

C=C(C)c1ccc(C#N)cc1 + hydrogen, [H][H] → methane, C + C=Cc1ccc(C#N)cc1: ΔH -43.0 kJ/mol
  broken: C-C in C=C(C)c1ccc(C#N)cc1 387.2, H-H in hydrogen, [H][H] 435.4
  formed: C-H in methane, C 438.0, C-H in C=Cc1ccc(C#N)cc1 427.6